Calculated electron affinities of radicals (isolated molecules, 298.15 K, machine-learned potential, ±2 kJ/mol)

radical: anion | electron affinity (kJ/mol)
- CC(C)C[N]C(=O)Cc1ccccc1: CC(C)C[N-]C(=O)Cc1ccccc1 | 274
- CC(C)CNC(=O)[CH]c1ccccc1: CC(C)CNC(=O)[CH-]c1ccccc1 | 177
- N#C[CH]CC(N)C(N)=O: N#C[CH-]CC(N)C(N)=O | 171
- N#CCC[C](N)C(N)=O: N#CCC[C-](N)C(N)=O | 134
- N#CCCC([NH])C(N)=O: N#CCCC([NH-])C(N)=O | 199
- N#CCCC(N)C([NH])=O: N#CCCC(N)C([NH-])=O | 321